Tautomers (calculated, isolated molecules, 298.15 K, from a machine-learned potential, ±0.5 kcal/mol)

tautomer A,tautomer B,ΔH (A to B) (kcal/mol),ΔG (A to B) (kcal/mol)
CCCNC(=O)OC[N+](=O)[O-],CCCN=C(O)OC=[N+]([O-])O,37.4,36.8
CCCNC(=O)OC[N+](=O)[O-],CCCN=C(O)OC[N+](=O)[O-],20.4,20.2
CCCNC(=O)OC[N+](=O)[O-],CCCNC(=O)OC=[N+]([O-])O,16.9,16.1
CCCNC(=O)OCc1ccccc1,CCCN=C(O)OCc1ccccc1,20.1,19.9